Computed positions (Å), a relaxed molecule. Atoms in the order of the SMILES, hydrogens last

26
C11H12N2S
C 0.947 1.369 2.002
N 1.347 1.272 0.607
C 2.270 2.341 0.269
C 1.969 -0.013 0.337
C 1.027 -1.182 0.530
S 1.496 -2.458 1.428
C -0.284 -1.133 -0.156
C -0.495 -0.265 -1.234
C -1.710 -0.251 -1.901
C -2.741 -1.093 -1.482
C -4.004 -1.070 -2.161
N -5.025 -1.051 -2.707
C -2.549 -1.952 -0.398
C -1.329 -1.970 0.253
H 0.208 0.604 2.233
H 0.497 2.344 2.179
H 1.799 1.245 2.687
H 3.197 2.296 0.859
H 2.531 2.282 -0.787
H 1.792 3.303 0.452
H 2.852 -0.188 0.967
H 2.307 -0.018 -0.704
H 0.287 0.406 -1.550
H -1.868 0.412 -2.739
H -3.353 -2.596 -0.074
H -1.167 -2.635 1.089

Bonds of each atom but hydrogen, with their lengths:
C1: N2 1.454, H15 1.088, H16 1.088, H17 1.100
N2: C1 1.454, C3 1.452, C4 1.453
C3: N2 1.452, H18 1.100, H19 1.089, H20 1.090
C4: N2 1.453, C5 1.514, H21 1.099, H22 1.095
C5: C4 1.514, S6 1.629, C7 1.480
S6: C5 1.629
C7: C5 1.480, C8 1.400, C14 1.400
C8: C7 1.400, C9 1.386, H23 1.078
C9: C8 1.386, C10 1.396, H24 1.080
C10: C9 1.396, C11 1.434, C13 1.396
C11: C10 1.434, N12 1.158
N12: C11 1.158
C13: C10 1.396, C14 1.383, H25 1.080
C14: C7 1.400, C13 1.383, H26 1.080

Double bond: C5=S6
Triple bond: C11#N12
Aromatic bonds: C7:C8, C7:C14, C8:C9, C9:C10, C10:C13, C13:C14

SMILES: CN(C)CC(=S)c1ccc(C#N)cc1